Calculated electron affinities of radicals (gas phase, 298.15 K, ±0.6 kcal/mol)

radical: anion | electron affinity (kcal/mol)
- C#CCC1CCC(NC([CH2])=O)CC1: C#CCC1CCC(NC([CH2-])=O)CC1 | 36.9
- C#CCC1CCC(c2ccc([NH])cc2)CC1: C#CCC1CCC(c2ccc([NH-])cc2)CC1 | 37.5
- C#CCC1CCC([N]C(C)=O)CC1: C#CCC1CCC([N-]C(C)=O)CC1 | 64.0
- [C]#CCC1CCC(c2ccc(N)cc2)CC1: [C-]#CCC1CCC(c2ccc(N)cc2)CC1 | 68.1
- [C]#CCC1CCC(NC(C)=O)CC1: [C-]#CCC1CCC(NC(C)=O)CC1 | 79.6